**Computed conformers of C=C(C)CC(=O)S(C)(=O)=O (isolated molecules, atoms numbered as in the SMILES, hydrogens last, machine-learned potential, ±0.4 kJ/mol)**

conformer: shape | energy above the lowest (kJ/mol)
1: C1-C2-C4-C5 -113°; C2-C4-C5-O6 8°; C4-C5-S7-C8 -177° | 0.00
2: C1-C2-C4-C5 100°; C2-C4-C5-O6 69°; C4-C5-S7-C8 173° | 2.41
3: C1-C2-C4-C5 -108°; C2-C4-C5-O6 58°; C4-C5-S7-C8 -179° | 3.08
4: C1-C2-C4-C5 101°; C2-C4-C5-O6 46°; C4-C5-S7-C8 178° | 3.61